Conformers (calculated, gas phase, atoms numbered as in the SMILES, hydrogens last, ±0.4 kJ/mol)

CC(C)(C)C/C=C/CON=O:

{"conformer": "1", "shape": "C1-C2-C5-C6 -180°; C2-C5-C6-C7 -117°; C6-C7-C8-O9 -120°; C7-C8-O9-N10 87°; C8-O9-N10-O11 -177°", "delta_e_kj_per_mol": 0.00}
{"conformer": "2", "shape": "C1-C2-C5-C6 62°; C2-C5-C6-C7 -114°; C6-C7-C8-O9 -117°; C7-C8-O9-N10 -110°; C8-O9-N10-O11 179°", "delta_e_kj_per_mol": 0.32}
{"conformer": "3", "shape": "C1-C2-C5-C6 178°; C2-C5-C6-C7 114°; C6-C7-C8-O9 -118°; C7-C8-O9-N10 -108°; C8-O9-N10-O11 179°", "delta_e_kj_per_mol": 0.85}
{"conformer": "4", "shape": "C1-C2-C5-C6 -60°; C2-C5-C6-C7 -115°; C6-C7-C8-O9 1°; C7-C8-O9-N10 -92°; C8-O9-N10-O11 177°", "delta_e_kj_per_mol": 0.87}
{"conformer": "5", "shape": "C1-C2-C5-C6 179°; C2-C5-C6-C7 113°; C6-C7-C8-O9 -121°; C7-C8-O9-N10 89°; C8-O9-N10-O11 -177°", "delta_e_kj_per_mol": 0.96}

CC(C)(C)C/C=C\CON=O:

{"conformer": "1", "shape": "C1-C2-C5-C6 176°; C2-C5-C6-C7 103°; C6-C7-C8-O9 121°; C7-C8-O9-N10 -86°; C8-O9-N10-O11 177°", "delta_e_kj_per_mol": 0.00}
{"conformer": "2", "shape": "C1-C2-C5-C6 -55°; C2-C5-C6-C7 -103°; C6-C7-C8-O9 114°; C7-C8-O9-N10 108°; C8-O9-N10-O11 -179°", "delta_e_kj_per_mol": 0.47}
{"conformer": "3", "shape": "C1-C2-C5-C6 -176°; C2-C5-C6-C7 -101°; C6-C7-C8-O9 -125°; C7-C8-O9-N10 -110°; C8-O9-N10-O11 179°", "delta_e_kj_per_mol": 0.50}
{"conformer": "4", "shape": "C1-C2-C5-C6 -66°; C2-C5-C6-C7 99°; C6-C7-C8-O9 128°; C7-C8-O9-N10 112°; C8-O9-N10-O11 -179°", "delta_e_kj_per_mol": 0.56}
{"conformer": "5", "shape": "C1-C2-C5-C6 -59°; C2-C5-C6-C7 -116°; C6-C7-C8-O9 124°; C7-C8-O9-N10 -100°; C8-O9-N10-O11 177°", "delta_e_kj_per_mol": 0.62}